Conformers (calculated, gas phase, atoms numbered as in the SMILES, hydrogens last, machine-learned potential, ±0.4 kJ/mol):

CC(=O)C[C@@H](O)/C=C/C(=O)C1CC1

conformer: shape | energy above the lowest (kJ/mol)
- 1: C1-C2-C4-C5 174°; C2-C4-C5-O6 62°; C4-C5-O6-H20 -63°; C4-C5-C7-C8 -122°; C7-C8-C9-O10 -3°; hydrogen bond O6-H···O3 2.08 Å | 0.0
- 2: C1-C2-C4-C5 -153°; C2-C4-C5-O6 -61°; C4-C5-O6-H20 51°; C4-C5-C7-C8 -126°; C7-C8-C9-O10 -4°; hydrogen bond O6-H···O3 1.96 Å | 4.8
- 3: C1-C2-C4-C5 165°; C2-C4-C5-O6 166°; C4-C5-O6-H20 177°; C4-C5-C7-C8 107°; C7-C8-C9-O10 -2° | 13.1
- 4: C1-C2-C4-C5 175°; C2-C4-C5-O6 61°; C4-C5-O6-H20 -62°; C4-C5-C7-C8 111°; C7-C8-C9-O10 7°; hydrogen bond O6-H···O3 2.08 Å | 14.5
- 5: C1-C2-C4-C5 165°; C2-C4-C5-O6 168°; C4-C5-O6-H20 176°; C4-C5-C7-C8 107°; C7-C8-C9-O10 -7° | 18.1

CC(=O)C[C@@H](O)/C=C\C(=O)C1CC1

- 1: C1-C2-C4-C5 165°; C2-C4-C5-O6 64°; C4-C5-O6-H20 -62°; C4-C5-C7-C8 81°; C7-C8-C9-O10 -15°; hydrogen bond O6-H···O3 2.05 Å | 0.0
- 2: C1-C2-C4-C5 -178°; C2-C4-C5-O6 174°; C4-C5-O6-H20 -169°; C4-C5-C7-C8 173°; C7-C8-C9-O10 19°; hydrogen bond O6-H···O10 1.91 Å | 6.9
- 3: C1-C2-C4-C5 179°; C2-C4-C5-O6 169°; C4-C5-O6-H20 65°; C4-C5-C7-C8 -78°; C7-C8-C9-O10 -1°; hydrogen bond O6-H···O10 1.81 Å | 7.0
- 4: C1-C2-C4-C5 164°; C2-C4-C5-O6 64°; C4-C5-O6-H20 -61°; C4-C5-C7-C8 82°; C7-C8-C9-O10 -16°; hydrogen bond O6-H···O3 2.05 Å | 7.1
- 5: C1-C2-C4-C5 -168°; C2-C4-C5-O6 -62°; C4-C5-O6-H20 57°; C4-C5-C7-C8 79°; C7-C8-C9-O10 -9°; hydrogen bond O6-H···O3 2.06 Å | 10.6

NCc1ncnc2nccnc12

- 1: H13-N1-C2-C3 -57°; N1-C2-C3-N4 0° | 0.0
- 2: H13-N1-C2-C3 -162°; N1-C2-C3-N4 24° | 2.7
- 3: H13-N1-C2-C3 78°; N1-C2-C3-N4 118° | 4.6

C=C(CO/C=C\N)C1CC1

- 1: C1-C2-C3-O4 -123°; C2-C3-O4-C5 69°; C3-O4-C5-C6 -153°; C5-C6-N7-H17 -17°; C1-C2-C8-C9 90° | 0.0
- 2: C1-C2-C3-O4 122°; C2-C3-O4-C5 -69°; C3-O4-C5-C6 152°; C5-C6-N7-H17 -18°; C1-C2-C8-C9 -88° | 0.3
- 3: C1-C2-C3-O4 -129°; C2-C3-O4-C5 65°; C3-O4-C5-C6 168°; C5-C6-N7-H17 -18°; C1-C2-C8-C9 -92° | 1.8
- 4: C1-C2-C3-O4 0°; C2-C3-O4-C5 79°; C3-O4-C5-C6 -159°; C5-C6-N7-H17 143°; C1-C2-C8-C9 -94° | 2.9
- 5: C1-C2-C3-O4 0°; C2-C3-O4-C5 -176°; C3-O4-C5-C6 -154°; C5-C6-N7-H17 18°; C1-C2-C8-C9 -95° | 4.3

O=CCC(S)CC=O

- 1: O1-C2-C3-C4 -3°; C2-C3-C4-S5 167°; C3-C4-S5-H13 62°; C3-C4-C6-C7 -62°; C4-C6-C7-O8 2° | 0.0
- 2: O1-C2-C3-C4 -4°; C2-C3-C4-S5 -69°; C3-C4-S5-H13 67°; C3-C4-C6-C7 -68°; C4-C6-C7-O8 -3° | 1.3
- 3: O1-C2-C3-C4 -2°; C2-C3-C4-S5 -68°; C3-C4-S5-H13 62°; C3-C4-C6-C7 158°; C4-C6-C7-O8 -15° | 6.0
- 4: O1-C2-C3-C4 -105°; C2-C3-C4-S5 -167°; C3-C4-S5-H13 172°; C3-C4-C6-C7 -170°; C4-C6-C7-O8 3° | 6.6
- 5: O1-C2-C3-C4 -12°; C2-C3-C4-S5 -70°; C3-C4-S5-H13 -74°; C3-C4-C6-C7 -68°; C4-C6-C7-O8 -3° | 7.5

CC(=O)N[C@@H]1CCC=C1CC#N

- 1: C1-C2-N4-C5 -172°; C2-N4-C5-C6 -160°; C8-C9-C10-C11 -114° | 0.0
- 2: C1-C2-N4-C5 -178°; C2-N4-C5-C6 -158°; C8-C9-C10-C11 0° | 5.7
- 3: C1-C2-N4-C5 177°; C2-N4-C5-C6 -91°; C8-C9-C10-C11 -3° | 8.4
- 4: C1-C2-N4-C5 173°; C2-N4-C5-C6 -88°; C8-C9-C10-C11 -4° | 8.4
- 5: C1-C2-N4-C5 -177°; C2-N4-C5-C6 -83°; C8-C9-C10-C11 -106° | 9.1